Computed tautomers (isolated molecules, 298.15 K, ±0.5 kcal/mol):

{"tautomer_a": "CC(C)C1C=C(O)N(C(C)C)C1", "tautomer_b": "CC(C)C1CC(=O)N(C(C)C)C1", "delta_h_a_to_b_kcal_per_mol": -29.4, "delta_g_a_to_b_kcal_per_mol": -29.4}
{"tautomer_a": "CC(C)C1C=C(O)N(C2CC2)C1", "tautomer_b": "CC(C)C1CC(=O)N(C2CC2)C1", "delta_h_a_to_b_kcal_per_mol": -26.3, "delta_g_a_to_b_kcal_per_mol": -26.6}
{"tautomer_a": "CC(C)C1C=C(O)N(Cc2ccccc2)C1", "tautomer_b": "CC(C)C1CC(=O)N(Cc2ccccc2)C1", "delta_h_a_to_b_kcal_per_mol": -28.7, "delta_g_a_to_b_kcal_per_mol": -28.5}